Calculated reaction thermochemistry (gas phase, 298.15 K, ±0.5 kcal/mol)

{"reaction": "NCC(CCl)C(=O)O + ClCl = NCC(C(=O)O)C(Cl)Cl + Cl", "reaction_enthalpy_kcal_per_mol": -26.0}
{"reaction": "NCC(CCl)C(=O)O + C = CC(=O)O + NCCCCl", "reaction_enthalpy_kcal_per_mol": 4.0}
{"reaction": "NCC(CN)CN + C = CC(CN)CN + CN", "reaction_enthalpy_kcal_per_mol": 4.4}
{"reaction": "NCC(CN)CN + C = CCN + NCCCN", "reaction_enthalpy_kcal_per_mol": 4.1}
{"reaction": "NCC(Cl)C[SiH3] + ClCl = NCC(Cl)(Cl)C[SiH3] + Cl", "reaction_enthalpy_kcal_per_mol": -29.1}
{"reaction": "NCC(Cl)C[SiH3] + C = CCN + [SiH3]CCCl", "reaction_enthalpy_kcal_per_mol": 6.7}
{"reaction": "NCC(N)CCC(=O)O + C = CC(=O)O + CCC(N)CN", "reaction_enthalpy_kcal_per_mol": 3.6}
{"reaction": "NCC(N)CCC(=O)O + CO = COC(=O)CCC(N)CN + O", "reaction_enthalpy_kcal_per_mol": -4.6}